Calculated forces (±0.009 eV/Å), one bond to hydrogen stretched or pressed. Atoms in the order of the SMILES, hydrogens last

molecule,bond,relaxed length (Å),length (Å),"force on H, away from its neighbour (eV/Å)",energy above the relaxed shape (eV)
O=CC[SiH2]c1ccccc1,Si4–H14,1.480,1.628,-1.914,0.158
CC(C)c1cccc(P(C)(C)=O)c1,C1–H16,1.091,1.309,-3.934,0.531